# Proton affinities, computed (gas phase, 298.15 K, ±0.02 eV)

## CNC(=O)CCc1ccccc1

ion formed: atom; proton affinity (eV)
CNC(=[OH+])CCc1ccccc1: O; 9.571

## C=CCCOC(=N)CN(C)C

C=CCCOC(=N)C[NH+](C)C: N; 10.126
C=CCCOC(=[NH2+])CN(C)C: N; 10.085

## N#CC(O)(CC1CO1)c1ccc([N+](=O)[O-])cc1

N#CC(O)(CC1C[OH+]1)c1ccc([N+](=O)[O-])cc1: O; 8.287
[NH+]#CC(O)(CC1CO1)c1ccc([N+](=O)[O-])cc1: N; 8.126

## N#CC(O)(c1ncns1)C1NC1C(=O)Nc1nccnn1

N#CC(O)(c1ncns1)C1NC1C(=O)Nc1nccn[nH+]1: N; 9.490
N#CC(O)(c1ncns1)C1[NH2+]C1C(=O)Nc1nccnn1: N; 9.221
N#CC(O)(c1ncns1)C1NC1C(=O)Nc1ncc[nH+]n1: N; 9.162
N#CC(O)(c1[nH+]cns1)C1NC1C(=O)Nc1nccnn1: N; 9.154
N#CC(O)(c1nc[nH+]s1)C1NC1C(=O)Nc1nccnn1: N; 9.097
N#CC(O)(c1ncns1)C1NC1C(=O)Nc1nncc[nH+]1: N; 9.046
N#CC(O)(c1ncns1)C1NC1C(=[OH+])Nc1nccnn1: O; 8.998
[NH+]#CC(O)(c1ncns1)C1NC1C(=O)Nc1nccnn1: N; 8.329

## C=Cc1nc(C(C)=O)c[nH]1

C=Cc1[nH]cc(C(C)=O)[nH+]1: N; 9.832

## NC1CCC(CCO)C1

[NH3+]C1CCC(CCO)C1: N; 10.074